Enthalpies of homolysis (computed, isolated molecules, 298.15 K, some bonds left out, machine-learned potential, ±0.5 kcal/mol)

CS(=O)(=O)C(=O)CC=O

{"bond": "C-S", "radicals_formed": "C[S](=O)=O + O=[C]CC=O", "enthalpy_of_homolysis_kcal_per_mol": 57.9}
{"bond": "C-S", "radicals_formed": "methyl radical, [CH3] + O=CCC(=O)[S](=O)=O", "enthalpy_of_homolysis_kcal_per_mol": 69.2}
{"bond": "C-C", "radicals_formed": "[CH2]C(=O)S(C)(=O)=O + formyl radical, [CH]=O", "enthalpy_of_homolysis_kcal_per_mol": 74.4}
{"bond": "C-H", "radicals_formed": "CS(=O)(=O)C(=O)C[C]=O + hydrogen atom, [H]", "enthalpy_of_homolysis_kcal_per_mol": 89.6}
{"bond": "C-H", "radicals_formed": "CS(=O)(=O)C(=O)[CH]C=O + hydrogen atom, [H]", "enthalpy_of_homolysis_kcal_per_mol": 90.6}
{"bond": "C-H", "radicals_formed": "[CH2]S(=O)(=O)C(=O)CC=O + hydrogen atom, [H]", "enthalpy_of_homolysis_kcal_per_mol": 105.3}

CS(=O)(=O)CC(=O)Br

{"bond": "C-S", "radicals_formed": "C[S](=O)=O + [CH2]C(=O)Br", "enthalpy_of_homolysis_kcal_per_mol": 61.5}
{"bond": "C-Br", "radicals_formed": "CS(=O)(=O)C[C]=O + bromine atom, [Br]", "enthalpy_of_homolysis_kcal_per_mol": 67.7}
{"bond": "C-S", "radicals_formed": "methyl radical, [CH3] + O=C(Br)C[S](=O)=O", "enthalpy_of_homolysis_kcal_per_mol": 73.3}
{"bond": "C-H", "radicals_formed": "CS(=O)(=O)[CH]C(=O)Br + hydrogen atom, [H]", "enthalpy_of_homolysis_kcal_per_mol": 97.9}
{"bond": "C-H", "radicals_formed": "[CH2]S(=O)(=O)CC(=O)Br + hydrogen atom, [H]", "enthalpy_of_homolysis_kcal_per_mol": 105.3}

CS(=O)(=O)CC(=O)F

{"bond": "C-S", "radicals_formed": "C[S](=O)=O + [CH2]C(=O)F", "enthalpy_of_homolysis_kcal_per_mol": 62.2}
{"bond": "C-S", "radicals_formed": "methyl radical, [CH3] + O=C(F)C[S](=O)=O", "enthalpy_of_homolysis_kcal_per_mol": 74.1}
{"bond": "C-C", "radicals_formed": "[CH2]S(C)(=O)=O + O=[C]F", "enthalpy_of_homolysis_kcal_per_mol": 93.5}
{"bond": "C-H", "radicals_formed": "CS(=O)(=O)[CH]C(=O)F + hydrogen atom, [H]", "enthalpy_of_homolysis_kcal_per_mol": 98.9}
{"bond": "C-H", "radicals_formed": "[CH2]S(=O)(=O)CC(=O)F + hydrogen atom, [H]", "enthalpy_of_homolysis_kcal_per_mol": 105.4}
{"bond": "C-F", "radicals_formed": "CS(=O)(=O)C[C]=O + fluorine atom, [F]", "enthalpy_of_homolysis_kcal_per_mol": 120.0}

CS(=O)(=O)CC=O

{"bond": "C-S", "radicals_formed": "C[S](=O)=O + [CH2]C=O", "enthalpy_of_homolysis_kcal_per_mol": 62.4}
{"bond": "C-S", "radicals_formed": "methyl radical, [CH3] + O=CC[S](=O)=O", "enthalpy_of_homolysis_kcal_per_mol": 73.8}
{"bond": "C-C", "radicals_formed": "[CH2]S(C)(=O)=O + formyl radical, [CH]=O", "enthalpy_of_homolysis_kcal_per_mol": 83.8}
{"bond": "C-H", "radicals_formed": "CS(=O)(=O)C[C]=O + hydrogen atom, [H]", "enthalpy_of_homolysis_kcal_per_mol": 91.0}
{"bond": "C-H", "radicals_formed": "CS(=O)(=O)[CH]C=O + hydrogen atom, [H]", "enthalpy_of_homolysis_kcal_per_mol": 97.4}
{"bond": "C-H", "radicals_formed": "[CH2]S(=O)(=O)CC=O + hydrogen atom, [H]", "enthalpy_of_homolysis_kcal_per_mol": 104.7}

CS(=O)C(=O)CO

{"bond": "C-S", "radicals_formed": "C[S]=O + O=[C]CO", "enthalpy_of_homolysis_kcal_per_mol": 46.3}
{"bond": "C-S", "radicals_formed": "methyl radical, [CH3] + O=[S]C(=O)CO", "enthalpy_of_homolysis_kcal_per_mol": 53.8}
{"bond": "C-H", "radicals_formed": "CS(=O)C(=O)[CH]O + hydrogen atom, [H]", "enthalpy_of_homolysis_kcal_per_mol": 77.3}
{"bond": "C-O", "radicals_formed": "[CH2]C(=O)S(C)=O + hydroxyl radical, [OH]", "enthalpy_of_homolysis_kcal_per_mol": 87.8}
{"bond": "C-H", "radicals_formed": "[CH2]S(=O)C(=O)CO + hydrogen atom, [H]", "enthalpy_of_homolysis_kcal_per_mol": 100.3}
{"bond": "O-H", "radicals_formed": "CS(=O)C(=O)C[O] + hydrogen atom, [H]", "enthalpy_of_homolysis_kcal_per_mol": 110.2}

CS(=O)CC(=O)Br

{"bond": "C-S", "radicals_formed": "C[S]=O + [CH2]C(=O)Br", "enthalpy_of_homolysis_kcal_per_mol": 45.8}
{"bond": "C-S", "radicals_formed": "methyl radical, [CH3] + O=[S]CC(=O)Br", "enthalpy_of_homolysis_kcal_per_mol": 54.9}
{"bond": "C-Br", "radicals_formed": "CS(=O)C[C]=O + bromine atom, [Br]", "enthalpy_of_homolysis_kcal_per_mol": 67.7}
{"bond": "C-H", "radicals_formed": "CS(=O)[CH]C(=O)Br + hydrogen atom, [H]", "enthalpy_of_homolysis_kcal_per_mol": 93.0}
{"bond": "C-H", "radicals_formed": "[CH2]S(=O)CC(=O)Br + hydrogen atom, [H]", "enthalpy_of_homolysis_kcal_per_mol": 102.2}

CS(=O)CC(=O)CCO

{"bond": "C-S", "radicals_formed": "C[S]=O + [CH2]C(=O)CCO", "enthalpy_of_homolysis_kcal_per_mol": 49.2}
{"bond": "C-S", "radicals_formed": "methyl radical, [CH3] + O=[S]CC(=O)CCO", "enthalpy_of_homolysis_kcal_per_mol": 56.7}
{"bond": "C-C", "radicals_formed": "[CH2]C(=O)CS(C)=O + [CH2]O", "enthalpy_of_homolysis_kcal_per_mol": 83.9}
{"bond": "C-C", "radicals_formed": "[CH2]S(C)=O + O=[C]CCO", "enthalpy_of_homolysis_kcal_per_mol": 85.7}
{"bond": "C-C", "radicals_formed": "CS(=O)C[C]=O + [CH2]CO", "enthalpy_of_homolysis_kcal_per_mol": 89.4}
{"bond": "C-H", "radicals_formed": "CS(=O)CC(=O)C[CH]O + hydrogen atom, [H]", "enthalpy_of_homolysis_kcal_per_mol": 92.9}
{"bond": "C-H", "radicals_formed": "CS(=O)CC(=O)[CH]CO + hydrogen atom, [H]", "enthalpy_of_homolysis_kcal_per_mol": 94.6}
{"bond": "C-H", "radicals_formed": "CS(=O)[CH]C(=O)CCO + hydrogen atom, [H]", "enthalpy_of_homolysis_kcal_per_mol": 95.6}
{"bond": "C-O", "radicals_formed": "[CH2]CC(=O)CS(C)=O + hydroxyl radical, [OH]", "enthalpy_of_homolysis_kcal_per_mol": 96.8}
{"bond": "C-H", "radicals_formed": "[CH2]S(=O)CC(=O)CCO + hydrogen atom, [H]", "enthalpy_of_homolysis_kcal_per_mol": 102.0}
{"bond": "O-H", "radicals_formed": "CS(=O)CC(=O)CC[O] + hydrogen atom, [H]", "enthalpy_of_homolysis_kcal_per_mol": 108.5}

CS(=O)CC(=O)CO

{"bond": "C-S", "radicals_formed": "C[S]=O + [CH2]C(=O)CO", "enthalpy_of_homolysis_kcal_per_mol": 49.4}
{"bond": "C-S", "radicals_formed": "methyl radical, [CH3] + O=[S]CC(=O)CO", "enthalpy_of_homolysis_kcal_per_mol": 57.4}
{"bond": "C-H", "radicals_formed": "CS(=O)CC(=O)[CH]O + hydrogen atom, [H]", "enthalpy_of_homolysis_kcal_per_mol": 80.3}
{"bond": "C-C", "radicals_formed": "CS(=O)C[C]=O + [CH2]O", "enthalpy_of_homolysis_kcal_per_mol": 85.8}
{"bond": "C-C", "radicals_formed": "[CH2]S(C)=O + O=[C]CO", "enthalpy_of_homolysis_kcal_per_mol": 87.7}
{"bond": "C-O", "radicals_formed": "[CH2]C(=O)CS(C)=O + hydroxyl radical, [OH]", "enthalpy_of_homolysis_kcal_per_mol": 91.0}
{"bond": "C-H", "radicals_formed": "CS(=O)[CH]C(=O)CO + hydrogen atom, [H]", "enthalpy_of_homolysis_kcal_per_mol": 96.2}
{"bond": "C-H", "radicals_formed": "[CH2]S(=O)CC(=O)CO + hydrogen atom, [H]", "enthalpy_of_homolysis_kcal_per_mol": 102.2}
{"bond": "O-H", "radicals_formed": "CS(=O)CC(=O)C[O] + hydrogen atom, [H]", "enthalpy_of_homolysis_kcal_per_mol": 108.8}